Acidities of CC(C)(C)C1OC1C#N, computed (gas phase, 298.15 K, from a machine-learned potential, ±0.02 eV)

ion formed           atom  deprotonation enthalpy (eV)
CC(C)(C)C1O[C-]1C#N  C     16.014